**Bond strengths (computed, gas phase, 298.15 K, machine-learned potential, ±0.5 kcal/mol)**

NC1=CC2CCC1C2

{"bond": "C-N", "radicals_formed": "[NH2] + [C]1=CC2CCC1C2", "bond_dissociation_enthalpy_kcal_per_mol": 105.9}
{"bond": "N-H", "radicals_formed": "[NH]C1=CC2CCC1C2 + [H]", "bond_dissociation_enthalpy_kcal_per_mol": 83.7}
{"bond": "C-H", "radicals_formed": "NC1=[C]C2CCC1C2 + [H]", "bond_dissociation_enthalpy_kcal_per_mol": 115.2}
{"bond": "C-H", "radicals_formed": "NC1=C[C]2CCC1C2 + [H]", "bond_dissociation_enthalpy_kcal_per_mol": 107.4}
{"bond": "C-H", "radicals_formed": "NC1=CC2[CH]CC1C2 + [H]", "bond_dissociation_enthalpy_kcal_per_mol": 99.2}
{"bond": "C-H", "radicals_formed": "NC1=CC2C[CH]C1C2 + [H]", "bond_dissociation_enthalpy_kcal_per_mol": 99.3}
{"bond": "C-H", "radicals_formed": "NC1=CC2CC[C]1C2 + [H]", "bond_dissociation_enthalpy_kcal_per_mol": 107.6}
{"bond": "C-H", "radicals_formed": "NC1=CC2[CH]C1CC2 + [H]", "bond_dissociation_enthalpy_kcal_per_mol": 104.1}

OC1=CC2CCC1C2

{"bond": "C-O", "radicals_formed": "[OH] + [C]1=CC2CCC1C2", "bond_dissociation_enthalpy_kcal_per_mol": 113.2}
{"bond": "O-H", "radicals_formed": "[O]C1=CC2CCC1C2 + [H]", "bond_dissociation_enthalpy_kcal_per_mol": 77.4}
{"bond": "C-H", "radicals_formed": "OC1=[C]C2CCC1C2 + [H]", "bond_dissociation_enthalpy_kcal_per_mol": 115.5}
{"bond": "C-H", "radicals_formed": "OC1=C[C]2CCC1C2 + [H]", "bond_dissociation_enthalpy_kcal_per_mol": 107.6}
{"bond": "C-H", "radicals_formed": "OC1=CC2[CH]CC1C2 + [H]", "bond_dissociation_enthalpy_kcal_per_mol": 99.5}
{"bond": "C-H", "radicals_formed": "OC1=CC2C[CH]C1C2 + [H]", "bond_dissociation_enthalpy_kcal_per_mol": 99.6}
{"bond": "C-H", "radicals_formed": "OC1=CC2CC[C]1C2 + [H]", "bond_dissociation_enthalpy_kcal_per_mol": 108.5}
{"bond": "C-H", "radicals_formed": "OC1=CC2[CH]C1CC2 + [H]", "bond_dissociation_enthalpy_kcal_per_mol": 104.5}